Reaction thermochemistry (computed, isolated molecules, 298.15 K, from a machine-learned potential, ±2 kJ/mol)

{"reaction": "NC#CCC(Cl)C(=O)O + hydrogen chloride, Cl -> NC#CCCC(=O)O + chlorine, ClCl", "type": "reverse of the chlorination of a saturated carbon", "delta_h_kj_per_mol": 108, "delta_g_kj_per_mol": 103}
{"reaction": "COC(=O)CCC#CN + water, O -> NC#CCCC(=O)O + methanol, CO", "type": "reverse of the esterification with methanol", "delta_h_kj_per_mol": 20, "delta_g_kj_per_mol": 15}
{"reaction": "acetic acid, CC(=O)O + CCC#CN -> NC#CCCC(=O)O + methane, C", "type": "reverse of the exchange of groups with methane", "delta_h_kj_per_mol": -11, "delta_g_kj_per_mol": -2}
{"reaction": "NC#CC(Cl)CC(=O)O + hydrogen chloride, Cl -> NC#CCCC(=O)O + chlorine, ClCl", "type": "reverse of the chlorination of a saturated carbon", "delta_h_kj_per_mol": 115, "delta_g_kj_per_mol": 110}
{"reaction": "NC=CCCC(=O)O -> NC#CCCC(=O)O + hydrogen, [H][H]", "type": "reverse of the hydrogenation of the C#C bond to C=C", "delta_h_kj_per_mol": 191, "delta_g_kj_per_mol": 146}
{"reaction": "CCC#CN + carbon dioxide, O=C=O -> NC#CCCC(=O)O", "type": "reverse of the loss of carbon dioxide", "delta_h_kj_per_mol": 27, "delta_g_kj_per_mol": 70}
{"reaction": "aminoacetylene, C#CN + CCCC(=O)O -> NC#CCCC(=O)O + methane, C", "type": "reverse of the exchange of groups with methane", "delta_h_kj_per_mol": -22, "delta_g_kj_per_mol": -20}
{"reaction": "CNC(=O)CCC#CN + water, O -> NC#CCCC(=O)O + methylamine, CN", "type": "reverse of the condensation of the acid with methylamine", "delta_h_kj_per_mol": 28, "delta_g_kj_per_mol": 22}
{"reaction": "CC(Cl)C(C)CC#N -> C=CC(C)CC#N + hydrogen chloride, Cl", "type": "reverse of the addition of hydrogen chloride to the C=C bond", "delta_h_kj_per_mol": 74, "delta_g_kj_per_mol": 28}
{"reaction": "C=CC(C)C + acetonitrile, CC#N -> C=CC(C)CC#N + methane, C", "type": "reverse of the exchange of groups with methane", "delta_h_kj_per_mol": -9, "delta_g_kj_per_mol": -4}
{"reaction": "CCC(C)CC#N -> C=CC(C)CC#N + hydrogen, [H][H]", "type": "reverse of the hydrogenation of the C=C bond", "delta_h_kj_per_mol": 128, "delta_g_kj_per_mol": 91}
{"reaction": "CC(CC#N)C(Br)CBr -> C=CC(C)CC#N + bromine, BrBr", "type": "reverse of the addition of bromine to the C=C bond", "delta_h_kj_per_mol": 123, "delta_g_kj_per_mol": 74}
{"reaction": "C=CC(CCl)CC#N + hydrogen chloride, Cl -> C=CC(C)CC#N + chlorine, ClCl", "type": "reverse of the chlorination of a saturated carbon", "delta_h_kj_per_mol": 118, "delta_g_kj_per_mol": 116}
{"reaction": "CC(CC#N)C1CC=CCC1 -> C=CC(C)CC#N + 1,3-butadiene, C=CC=C", "type": "reverse of the Diels-Alder reaction with 1,3-butadiene", "delta_h_kj_per_mol": 163, "delta_g_kj_per_mol": 100}
{"reaction": "CC(Br)C(C)CC#N -> C=CC(C)CC#N + hydrogen bromide, Br", "type": "reverse of the addition of hydrogen bromide to the C=C bond", "delta_h_kj_per_mol": 82, "delta_g_kj_per_mol": 35}
{"reaction": "CC(CC#N)CCO -> C=CC(C)CC#N + water, O", "type": "reverse of the addition of water to the C=C bond", "delta_h_kj_per_mol": 40, "delta_g_kj_per_mol": -8}